Bond dissociation enthalpy by substituent (computed, isolated molecules, 298.15 K, from a machine-learned potential, ±0.4 kcal/mol)

substituent: molecule, product, bond dissociation enthalpy (kcal/mol)
- vinyl: C=CCC(C)C, [CH2]C=C + C[CH]C, 73.4
- phenyl: CC(C)Cc1ccccc1, C[CH]C + [CH2]c1ccccc1, 76.2
- ethynyl: C#CCC(C)C, C#C[CH2] + C[CH]C, 77.6
- dimethylamino: CC(C)CN(C)C, C[CH]C + [CH2]N(C)C, 79.5
- methylthio: CSCC(C)C, [CH2]SC + C[CH]C, 80.3
- amino: CC(C)CN, C[CH]C + [CH2]N, 80.5
- formyl: CC(C)CC=O, C[CH]C + [CH2]C=O, 81.2
- mercapto: CC(C)CS, C[CH]C + [CH2]S, 82.0
- acetamido: CC(=O)NCC(C)C, [CH2]NC(C)=O + C[CH]C, 82.2
- acetyl: CC(=O)CC(C)C, [CH2]C(C)=O + C[CH]C, 82.5
- cyano: CC(C)CC#N, C[CH]C + [CH2]C#N, 82.6
- cyclopropyl: CC(C)CC1CC1, C[CH]C + [CH2]C1CC1, 84.7
- methoxycarbonyl: COC(=O)CC(C)C, [CH2]C(=O)OC + C[CH]C, 84.7
- carboxy: CC(C)CC(=O)O, C[CH]C + [CH2]C(=O)O, 84.7
- carbamoyl: CC(C)CC(N)=O, C[CH]C + [CH2]C(N)=O, 85.0
- hydroxy: CC(C)CO, C[CH]C + [CH2]O, 85.0
- tert-butyl: CC(C)CC(C)(C)C, C[CH]C + [CH2]C(C)(C)C, 85.1
- methoxy: COCC(C)C, [CH2]OC + C[CH]C, 85.3
- methyl: CCC(C)C, [CH2]C + C[CH]C, 86.7
- isopropyl: CC(C)CC(C)C, C[CH]C + [CH2]C(C)C, 87.1
- aminomethyl: CC(C)CCN, C[CH]C + [CH2]CN, 87.3
- hydroxymethyl: CC(C)CCO, C[CH]C + [CH2]CO, 87.3
- chloro: CC(C)CCl, C[CH]C + [CH2]Cl, 87.5
- benzyl: CC(C)CCc1ccccc1, C[CH]C + [CH2]Cc1ccccc1, 88.0
- acetoxy: CC(=O)OCC(C)C, [CH2]OC(C)=O + C[CH]C, 88.2
- H: CC(C)C (isobutane), [CH3] + C[CH]C, 88.2
- bromo: CC(C)CBr, C[CH]C + [CH2]Br, 88.7
- nitro: CC(C)C[N+](=O)[O-], C[CH]C + [CH2][N+](=O)[O-], 89.8
- fluoro: CC(C)CF, C[CH]C + [CH2]F, 90.4
- trifluoromethyl: CC(C)CC(F)(F)F, C[CH]C + [CH2]C(F)(F)F, 90.7
- methylsulfonyl: CC(C)CS(C)(=O)=O, C[CH]C + [CH2]S(C)(=O)=O, 90.7

- 4-aminophenyl: CC(N=O)c1ccc(N)cc1, [CH3] + Nc1ccc([CH]N=O)cc1, 55.3
- formyl: CC(C=O)N=O, [CH3] + O=C[CH]N=O, 56.4
- acetyl: CC(=O)C(C)N=O, CC(=O)[CH]N=O + [CH3], 56.5
- dimethylamino: CC(N=O)N(C)C, [CH3] + CN(C)[CH]N=O, 57.0
- 4-methylphenyl: Cc1ccc(C(C)N=O)cc1, Cc1ccc([CH]N=O)cc1 + [CH3], 57.1
- phenyl: CC(N=O)c1ccccc1, [CH3] + O=N[CH]c1ccccc1, 57.2
- 4-nitrophenyl: CC(N=O)c1ccc([N+](=O)[O-])cc1, [CH3] + O=N[CH]c1ccc([N+](=O)[O-])cc1, 57.4
- 4-fluorophenyl: CC(N=O)c1ccc(F)cc1, [CH3] + O=N[CH]c1ccc(F)cc1, 57.4
- 2-thienyl: CC(N=O)c1cccs1, [CH3] + O=N[CH]c1cccs1, 57.9
- trimethylsilyl: CC(N=O)[Si](C)(C)C, [CH3] + C[Si](C)(C)[CH]N=O, 58.2
- methoxycarbonyl: COC(=O)C(C)N=O, COC(=O)[CH]N=O + [CH3], 58.3
- carboxy: CC(N=O)C(=O)O, [CH3] + O=N[CH]C(=O)O, 58.5
- 2-furyl: CC(N=O)c1ccco1, [CH3] + O=N[CH]c1ccco1, 58.6
- ethynyl: C#CC(C)N=O, C#C[CH]N=O + [CH3], 58.8
- tert-butyl: CC(N=O)C(C)(C)C, [CH3] + CC(C)(C)[CH]N=O, 59.3
- amino: CC(N)N=O, [CH3] + N[CH]N=O, 59.5
- carbamoyl: CC(N=O)C(N)=O, [CH3] + NC(=O)[CH]N=O, 59.5
- mercapto: CC(S)N=O, [CH3] + O=N[CH]S, 59.7
- methyl: CC(C)N=O, [CH3] + C[CH]N=O, 59.8
- aminomethyl: CC(CN)N=O, [CH3] + NC[CH]N=O, 60.0
- 2-hydroxyethyl: CC(CCO)N=O, [CH3] + O=N[CH]CCO, 60.1
- allyl: C=CCC(C)N=O, C=CC[CH]N=O + [CH3], 60.1
- isopropyl: CC(C)C(C)N=O, CC(C)[CH]N=O + [CH3], 60.3
- benzyl: CC(Cc1ccccc1)N=O, [CH3] + O=N[CH]Cc1ccccc1, 60.3
- cyclobutyl: CC(N=O)C1CCC1, [CH3] + O=N[CH]C1CCC1, 60.5
- acetamido: CC(=O)NC(C)N=O, CC(=O)N[CH]N=O + [CH3], 60.6
- carboxymethyl: CC(CC(=O)O)N=O, [CH3] + O=N[CH]CC(=O)O, 60.8
- methoxymethyl: COCC(C)N=O, COC[CH]N=O + [CH3], 60.9
- propargyl: C#CCC(C)N=O, C#CC[CH]N=O + [CH3], 61.0
- hydroxymethyl: CC(CO)N=O, [CH3] + O=N[CH]CO, 61.2
- H: CCN=O, [CH3] + [CH2]N=O, 61.2
- chloromethyl: CC(CCl)N=O, [CH3] + O=N[CH]CCl, 61.3
- fluoromethyl: CC(CF)N=O, [CH3] + O=N[CH]CF, 61.6
- methoxy: COC(C)N=O, CO[CH]N=O + [CH3], 61.6
- bromo: CC(Br)N=O, [CH3] + O=N[CH]Br, 62.0
- methylsulfonyl: CC(N=O)S(C)(=O)=O, [CH3] + CS(=O)(=O)[CH]N=O, 63.7
- trifluoromethyl: CC(N=O)C(F)(F)F, [CH3] + O=N[CH]C(F)(F)F, 63.7
- hydroxy: CC(O)N=O, [CH3] + O=N[CH]O, 64.6
- fluoro: CC(F)N=O, [CH3] + O=N[CH]F, 65.6
- trifluoromethoxy: CC(N=O)OC(F)(F)F, [CH3] + O=N[CH]OC(F)(F)F, 65.8

- vinyl: C=CC(C)(C)CNC(C)=O, C=C[C](C)CNC(C)=O + [CH3], 74.8
- phenyl: CC(=O)NCC(C)(C)c1ccccc1, C[C](CNC(C)=O)c1ccccc1 + [CH3], 78.1
- formyl: CC(=O)NCC(C)(C)C=O, C[C](C=O)CNC(C)=O + [CH3], 78.9
- ethynyl: C#CC(C)(C)CNC(C)=O, C#C[C](C)CNC(C)=O + [CH3], 79.0
- acetyl: CC(=O)NCC(C)(C)C(C)=O, C[C](CNC(C)=O)C(C)=O + [CH3], 79.7
- carboxy: CC(=O)NCC(C)(C)C(=O)O, C[C](CNC(C)=O)C(=O)O + [CH3], 82.1
- cyano: CC(=O)NCC(C)(C)C#N, C[C](C#N)CNC(C)=O + [CH3], 82.2
- carbamoyl: CC(=O)NCC(C)(C)C(N)=O, C[C](CNC(C)=O)C(N)=O + [CH3], 82.2
- dimethylamino: CC(=O)NCC(C)(C)N(C)C, C[C](CNC(C)=O)N(C)C + [CH3], 82.3
- methoxycarbonyl: COC(=O)C(C)(C)CNC(C)=O, COC(=O)[C](C)CNC(C)=O + [CH3], 82.4
- amino: CC(=O)NCC(C)(C)N, C[C](N)CNC(C)=O + [CH3], 83.4
- methylthio: CSC(C)(C)CNC(C)=O, CS[C](C)CNC(C)=O + [CH3], 84.1
- mercapto: CC(=O)NCC(C)(C)S, C[C](S)CNC(C)=O + [CH3], 84.4
- acetamido: CC(=O)NCC(C)(C)NC(C)=O, C[C](CNC(C)=O)NC(C)=O + [CH3], 84.5
- hydroxy: CC(=O)NCC(C)(C)O, C[C](O)CNC(C)=O + [CH3], 84.7
- tert-butyl: CC(=O)NCC(C)(C)C(C)(C)C, C[C](CNC(C)=O)C(C)(C)C + [CH3], 84.9
- cyclopropyl: CC(=O)NCC(C)(C)C1CC1, C[C](CNC(C)=O)C1CC1 + [CH3], 86.2
- isopropyl: CC(=O)NCC(C)(C)C(C)C, C[C](CNC(C)=O)C(C)C + [CH3], 86.3
- nitro: CC(=O)NCC(C)(C)[N+](=O)[O-], C[C](CNC(C)=O)[N+](=O)[O-] + [CH3], 86.3
- benzyl: CC(=O)NCC(C)(C)Cc1ccccc1, C[C](CNC(C)=O)Cc1ccccc1 + [CH3], 86.4
- methoxy: COC(C)(C)CNC(C)=O, CO[C](C)CNC(C)=O + [CH3], 86.7
- methyl: CC(=O)NCC(C)(C)C, C[C](C)CNC(C)=O + [CH3], 88.2
- ethyl: CCC(C)(C)CNC(C)=O, CC[C](C)CNC(C)=O + [CH3], 88.2
- aminomethyl: CC(=O)NCC(C)(C)CN, C[C](CN)CNC(C)=O + [CH3], 88.5
- methylsulfonyl: CC(=O)NCC(C)(C)S(C)(=O)=O, C[C](CNC(C)=O)S(C)(=O)=O + [CH3], 89.0
- H: CC(=O)NCC(C)C, C[CH]CNC(C)=O + [CH3], 89.2
- chloro: CC(=O)NCC(C)(C)Cl, C[C](Cl)CNC(C)=O + [CH3], 89.4
- acetoxy: CC(=O)NCC(C)(C)OC(C)=O, C[C](CNC(C)=O)OC(C)=O + [CH3], 89.6
- hydroxymethyl: CC(=O)NCC(C)(C)CO, C[C](CO)CNC(C)=O + [CH3], 89.8
- bromo: CC(=O)NCC(C)(C)Br, C[C](Br)CNC(C)=O + [CH3], 90.1
- trifluoromethyl: CC(=O)NCC(C)(C)C(F)(F)F, C[C](CNC(C)=O)C(F)(F)F + [CH3], 90.2
- fluoro: CC(=O)NCC(C)(C)F, C[C](F)CNC(C)=O + [CH3], 92.4